Computed electron affinities of radicals (isolated molecules, 298.15 K, ±0.6 kcal/mol):

| radical | anion | electron affinity (kcal/mol) |
| --- | --- | --- |
| [CH2]C(=O)OCNS(=O)(=O)c1cccc(C=C)c1 | C=Cc1cccc(S(=O)(=O)NCOC([CH2-])=O)c1 | 62.0 |
| C=Cc1cccc(S(=O)(=O)[N]COC(C)=O)c1 | C=Cc1cccc(S(=O)(=O)[N-]COC(C)=O)c1 | 84.2 |